# Electron affinities of radicals (computed, gas phase, 298.15 K, machine-learned potential, ±1.9 kJ/mol)

| radical | anion | electron affinity (kJ/mol) |
| --- | --- | --- |
| [NH]CC=CB(O)O | [NH-]CC=CB(O)O | 115 |
| [CH2]S(=O)C=CB(O)O | [CH2-]S(=O)C=CB(O)O | 236 |
| [CH2]S(=O)(=O)C=CB(O)O | [CH2-]S(=O)(=O)C=CB(O)O | 271 |
| NCC=CB([O])O | NCC=CB([O-])O | 305 |
| CP(C)C=CB([O])O | CP(C)C=CB([O-])O | 311 |
| [O]B(O)C=CF | [O-]B(O)C=CF | 322 |
| CS(=O)C=CB([O])O | CS(=O)C=CB([O-])O | 333 |
| [O]B(O)C=Cc1ccc([N+](=O)[O-])cc1 | O=[N+]([O-])c1ccc(C=CB([O-])O)cc1 | 347 |
| CS(=O)(=O)C=CB([O])O | CS(=O)(=O)C=CB([O-])O | 367 |